Geometry, computed (isolated molecules, Å, at the energy minimum)

23
C5H12O4S2
C -1.44 -3.49 -0.69
H -1.55 -4.00 0.26
H -1.34 -1.59 1.53
H 1.32 0.61 1.80
H -1.78 -0.07 0.72
H 1.68 3.53 -0.78
C 2.48 3.57 -0.05
H 1.35 0.12 -0.90
H -1.94 -4.05 -1.48
O 0.06 -0.92 0.22
H -0.39 -3.33 -0.94
C 0.33 0.25 -0.54
H -0.38 0.36 -1.36
O -3.56 -2.11 -0.05
H 0.88 2.33 1.89
S 2.85 1.93 0.58
H 2.22 4.25 0.76
C 1.22 1.53 1.23
O -2.08 -1.28 -1.88
O 0.21 1.40 0.24
H 3.38 3.93 -0.54
S -2.25 -1.93 -0.61
C -1.28 -1.03 0.60

Structure: CSCOCOCS(C)(=O)=O

20
C10H9N
C -0.24 -0.39 1.30
C 0.14 1.46 -1.93
H -0.31 -1.75 2.94
C 0.79 -0.84 -2.27
C -0.05 -1.76 1.89
H 0.67 -2.15 -0.60
C -0.85 1.93 1.46
H 0.81 0.69 -3.80
C 0.60 0.47 -2.76
C 0.05 -0.14 -0.08
H -0.92 0.53 3.10
H -1.21 2.76 2.07
H 1.15 -1.61 -2.94
H 0.98 -2.09 1.78
C -0.14 1.18 -0.57
C 0.52 -1.14 -0.96
N -0.59 2.21 0.21
C -0.69 0.66 2.05
H -0.69 -2.49 1.38
H -0.01 2.47 -2.27

Structure: Cc1ccnc2ccccc12

28
C10H16O2
O 4.69 2.86 1.60
C -0.68 -1.72 0.78
C -0.16 -1.88 -1.65
O 0.29 1.12 1.17
C 2.55 1.96 1.16
H -2.58 -2.76 -0.80
H -1.69 2.17 -1.23
H -2.84 0.75 -1.50
C -1.08 -1.23 -0.61
C -2.51 -1.67 -0.89
H -3.21 -1.22 -0.19
H 0.53 1.85 -0.74
H -1.31 -1.27 1.55
H -0.25 -2.96 -1.60
C 1.38 1.63 1.74
C 0.36 0.89 -0.25
H 0.36 -1.49 1.01
C -0.93 0.28 -0.70
H 1.22 0.24 -0.45
H -0.43 -1.56 -2.66
H 2.75 1.85 0.11
H 1.23 1.77 2.80
C 3.59 2.52 2.00
H 0.89 -1.62 -1.49
H 3.33 2.62 3.07
C -1.87 1.10 -1.17
H -0.79 -2.81 0.83
H -2.82 -1.41 -1.91

Structure: C=C(CO/C=C/C=O)C(C)(C)C